## Calculated isomers (isolated molecules, 298.15 K)

### C15H21NS (±0.3 kcal/mol)

isomer	relative enthalpy (kcal/mol)
C#C/C=C/[C@]12CC[C@@H](NC)S[C@@H]1[C@@H](C=C)CC2	0.9
C#C/C=C\[C@]12CC[C@H](C=C)[C@@H]1S[C@@H](NC)CC2	2.5
C#C/C=C/[C@]12CC[C@H](NC)S[C@H]1[C@H](C=C)CC2	0.0
C#C/C=C/[C@@]12CC[C@H](C=C)[C@@H]1S[C@@H](NC)CC2	2.6

### C10H9N3O2 (±0.7 kcal/mol)

isomer	relative enthalpy (kcal/mol)
O=C(CCO)c1cc2ccncc2nn1	58.2
N#CCNC(=O)c1cccc(C(N)=O)c1	13.0
NCc1cc(C(=O)c2cnccn2)co1	54.8
N#Cc1cccc(C(=O)NCC(N)=O)c1	8.5
CC(=O)c1nc2ccc(C(N)=O)cc2[nH]1	0.0
C#C[C@H]1c2nncnc2CO[C@H]1C(C)=O	107.1

### C6H9FS (±0.18 kcal/mol)

isomer	relative enthalpy (kcal/mol)
F[C@H]1S[C@@H]2CCC[C@H]12	0.0
F[C@H]1S[C@@H]2CCC[C@@H]12	21.1
F[C@H]1S[C@H]2CCC[C@@H]12	0.1
F[C@H]1S[C@H]2CCC[C@H]12	20.4

### C11H15NO (±0.6 kcal/mol)

isomer	relative enthalpy (kcal/mol)
CC(C)CNC(=O)c1ccccc1	0.8
C=C/C=C(\C(=O)CC#N)C(C)(C)C	45.7
CC(=O)C[C@H](CN)c1ccccc1	14.3
CC[C@H](C)NC(=O)c1ccccc1	0.0
C=C/C=C(\CC#N)C(=O)C(C)(C)C	43.6

### C15H20N6O3 (±0.3 kcal/mol)

isomer	relative enthalpy (kcal/mol)
O=C[C@H]1CCC[C@H](/C=N/[C@@]2(NC(=O)c3cnncn3)COCN2)C1	0.0
O=C[C@H]1CCC[C@H](/C=N/[C@]2(NC(=O)c3cnncn3)COCN2)C1	0.0
O=C[C@H]1CCC[C@H](/C=N\[C@@]2(NC(=O)c3cnncn3)COCN2)C1	8.0
O=C[C@H]1CCC[C@H](/C=N\[C@]2(NC(=O)c3cnncn3)COCN2)C1	6.4

### C3H7OP (±0.15 kcal/mol)

isomer	relative enthalpy (kcal/mol)
CO/C=C/P	0.0
CO/C=C\P	1.2